**Computed geometry of NCc1cscn1, C4H6N2S (isolated molecules, Å, at the energy minimum)**

Rotational constants (GHz): 6.101, 1.445, 1.248

13
NCc1cscn1
H -0.04 2.08 0.43
C 0.29 -2.23 0.25
C -0.51 -0.34 1.49
H -1.23 1.39 -1.53
H 1.43 1.50 -0.34
C 0.13 -0.04 0.32
C 0.36 1.33 -0.26
H 0.13 0.82 -2.21
N 0.59 -1.13 -0.38
H 0.55 -3.22 -0.12
N -0.22 1.53 -1.58
H -0.95 0.34 2.20
S -0.55 -2.03 1.73